Calculated bond strengths (isolated molecules, 298.15 K, some bonds left out, machine-learned potential, ±0.5 kcal/mol)

CC(=O)N(C)CC=O

bond	radicals formed	bond dissociation enthalpy (kcal/mol)
C-C	methyl radical, [CH3] + CN([C]=O)CC=O	87.6
C-N	acetyl radical, C[C]=O + C[N]CC=O	91.1
C-N	CC(=O)[N]CC=O + methyl radical, [CH3]	89.2
C-N	C[N]C(C)=O + [CH2]C=O	82.3
C-C	[CH2]N(C)C(C)=O + formyl radical, [CH]=O	74.9
C-H	[CH2]C(=O)N(C)CC=O + hydrogen atom, [H]	99.1
C-H	[CH2]N(CC=O)C(C)=O + hydrogen atom, [H]	93.4
C-H	CC(=O)N(C)C[C]=O + hydrogen atom, [H]	89.3

COC=COP(=O)(O)O

bond	radicals formed	bond dissociation enthalpy (kcal/mol)
C-O	methyl radical, [CH3] + [O]C=COP(=O)(O)O	55.8
C-O	methoxy radical, C[O] + [CH]=COP(=O)(O)O	102.4
C-O	[CH]=COC + [O]P(=O)(O)O	103.9
O-P	COC=C[O] + O=[P](O)O	82.9
O-P	COC=CO[P](=O)O + hydroxyl radical, [OH]	125.9
C-H	[CH2]OC=COP(=O)(O)O + hydrogen atom, [H]	100.2
C-H	CO[C]=COP(=O)(O)O + hydrogen atom, [H]	109.8
C-H	COC=[C]OP(=O)(O)O + hydrogen atom, [H]	113.9
O-H	COC=COP([O])(=O)O + hydrogen atom, [H]	101.4

NNC1CNCS1

bond	radicals formed	bond dissociation enthalpy (kcal/mol)
N-N	amino radical, [NH2] + [NH]C1CNCS1	63.4
C-N	[NH]N + [CH]1CNCS1	62.2
N-H	[NH]NC1CNCS1 + hydrogen atom, [H]	82.7
N-H	N[N]C1CNCS1 + hydrogen atom, [H]	78.0
C-H	NN[C]1CNCS1 + hydrogen atom, [H]	92.1
C-H	NNC1[CH]NCS1 + hydrogen atom, [H]	93.8
N-H	NNC1C[N]CS1 + hydrogen atom, [H]	93.7
C-H	NNC1CN[CH]S1 + hydrogen atom, [H]	89.9

C=CCOCC(F)(F)F

bond	radicals formed	bond dissociation enthalpy (kcal/mol)
C-C	vinyl radical, [CH]=C + [CH2]OCC(F)(F)F	98.2
C-O	allyl radical, [CH2]C=C + [O]CC(F)(F)F	71.6
C-O	C=CC[O] + [CH2]C(F)(F)F	85.7
C-C	[CH2]OCC=C + F[C](F)F	94.9
C-F	C=CCOC[C](F)F + fluorine atom, [F]	127.0
C-H	[CH]=CCOCC(F)(F)F + hydrogen atom, [H]	111.4
C-H	C=[C]COCC(F)(F)F + hydrogen atom, [H]	109.4
C-H	C=C[CH]OCC(F)(F)F + hydrogen atom, [H]	81.9
C-H	C=CCO[CH]C(F)(F)F + hydrogen atom, [H]	96.0

CC(=O)C1CCN(O)C1

bond	radicals formed	bond dissociation enthalpy (kcal/mol)
C-C	methyl radical, [CH3] + O=[C]C1CCN(O)C1	84.6
C-C	acetyl radical, C[C]=O + ON1C[CH]CC1	81.6
N-O	CC(=O)C1CC[N]C1 + hydroxyl radical, [OH]	60.8
C-H	[CH2]C(=O)C1CCN(O)C1 + hydrogen atom, [H]	96.0
C-H	CC(=O)[C]1CCN(O)C1 + hydrogen atom, [H]	88.4
C-H	CC(=O)C1[CH]CN(O)C1 + hydrogen atom, [H]	98.5
C-H	CC(=O)C1C[CH]N(O)C1 + hydrogen atom, [H]	95.1
O-H	CC(=O)C1CCN([O])C1 + hydrogen atom, [H]	74.4
C-H	CC(=O)C1[CH]N(O)CC1 + hydrogen atom, [H]	94.0